**Bond dissociation enthalpies (calculated, isolated molecules, 298.15 K, some bonds left out, ±0.6 kcal/mol)**

CC(=O)NC1CCCC(C#N)N1:

| bond | radicals formed | bond dissociation enthalpy (kcal/mol) |
| --- | --- | --- |
| C-C | methyl radical, [CH3] + N#CC1CCCC(N[C]=O)N1 | 90.7 |
| C-N | acetyl radical, C[C]=O + N#CC1CCCC([NH])N1 | 98.5 |
| C-N | CC([NH])=O + N#CC1CCC[CH]N1 | 94.7 |
| C-C | CC(=O)NC1CCC[CH]N1 + [C]#N | 114.8 |
| C-H | [CH2]C(=O)NC1CCCC(C#N)N1 + hydrogen atom, [H] | 100.9 |
| N-H | CC(=O)[N]C1CCCC(C#N)N1 + hydrogen atom, [H] | 109.1 |
| C-H | CC(=O)N[C]1CCCC(C#N)N1 + hydrogen atom, [H] | 94.3 |
| C-H | CC(=O)NC1[CH]CCC(C#N)N1 + hydrogen atom, [H] | 101.2 |
| C-H | CC(=O)NC1C[CH]CC(C#N)N1 + hydrogen atom, [H] | 98.9 |
| C-H | CC(=O)NC1CC[CH]C(C#N)N1 + hydrogen atom, [H] | 101.5 |
| C-H | CC(=O)NC1CCC[C](C#N)N1 + hydrogen atom, [H] | 84.7 |
| N-H | CC(=O)NC1CCCC(C#N)[N]1 + hydrogen atom, [H] | 98.9 |

CC(=O)NC1CCCC(C(=O)O)N1:

| bond | radicals formed | bond dissociation enthalpy (kcal/mol) |
| --- | --- | --- |
| C-C | methyl radical, [CH3] + O=[C]NC1CCCC(C(=O)O)N1 | 88.2 |
| C-N | acetyl radical, C[C]=O + [NH]C1CCCC(C(=O)O)N1 | 96.7 |
| C-N | CC([NH])=O + O=C(O)C1CCC[CH]N1 | 91.7 |
| C-C | CC(=O)NC1CCC[CH]N1 + O=[C]O | 85.1 |
| C-O | CC(=O)NC1CCCC([C]=O)N1 + hydroxyl radical, [OH] | 108.5 |
| C-H | [CH2]C(=O)NC1CCCC(C(=O)O)N1 + hydrogen atom, [H] | 98.4 |
| C-H | CC(=O)N[C]1CCCC(C(=O)O)N1 + hydrogen atom, [H] | 92.3 |
| C-H | CC(=O)NC1[CH]CCC(C(=O)O)N1 + hydrogen atom, [H] | 100.5 |
| C-H | CC(=O)NC1C[CH]CC(C(=O)O)N1 + hydrogen atom, [H] | 99.3 |
| C-H | CC(=O)NC1CC[CH]C(C(=O)O)N1 + hydrogen atom, [H] | 101.3 |
| O-H | CC(=O)NC1CCCC(C([O])=O)N1 + hydrogen atom, [H] | 109.3 |
| N-H | CC(=O)NC1CCCC(C(=O)O)[N]1 + hydrogen atom, [H] | 96.6 |

CC(=O)NC1CCCC(C(C)(C)C)N1:

| bond | radicals formed | bond dissociation enthalpy (kcal/mol) |
| --- | --- | --- |
| C-C | methyl radical, [CH3] + CC(C)(C)C1CCCC(N[C]=O)N1 | 87.9 |
| C-N | acetyl radical, C[C]=O + CC(C)(C)C1CCCC([NH])N1 | 98.1 |
| C-N | CC([NH])=O + CC(C)(C)C1CCC[CH]N1 | 93.1 |
| C-C | CC(=O)NC1CCC[CH]N1 + tert-butyl radical, C[C](C)C | 80.2 |
| C-C | C[C](C)C1CCCC(NC(C)=O)N1 + methyl radical, [CH3] | 86.1 |
| C-H | [CH2]C(=O)NC1CCCC(C(C)(C)C)N1 + hydrogen atom, [H] | 98.4 |
| N-H | CC(=O)[N]C1CCCC(C(C)(C)C)N1 + hydrogen atom, [H] | 107.6 |
| C-H | CC(=O)N[C]1CCCC(C(C)(C)C)N1 + hydrogen atom, [H] | 89.3 |
| C-H | CC(=O)NC1[CH]CCC(C(C)(C)C)N1 + hydrogen atom, [H] | 100.8 |
| C-H | CC(=O)NC1C[CH]CC(C(C)(C)C)N1 + hydrogen atom, [H] | 98.2 |
| C-H | CC(=O)NC1CC[CH]C(C(C)(C)C)N1 + hydrogen atom, [H] | 99.8 |
| C-H | CC(=O)NC1CCC[C](C(C)(C)C)N1 + hydrogen atom, [H] | 91.3 |
| C-H | [CH2]C(C)(C)C1CCCC(NC(C)=O)N1 + hydrogen atom, [H] | 101.5 |
| N-H | CC(=O)NC1CCCC(C(C)(C)C)[N]1 + hydrogen atom, [H] | 94.2 |